## Conformers (calculated, gas phase, atoms numbered as in the SMILES, hydrogens last, machine-learned potential, ±0.004 eV)

### COc1ccc(/C=C/Cl)cc1

conformer	shape	ΔE (eV)
1	C1-O2-C3-C4 -1°; C5-C6-C7-C8 -176°	0.000
2	C1-O2-C3-C4 1°; C5-C6-C7-C8 -16°	0.009

### OB(O)/C=C/Cl

conformer	shape	ΔE (eV)
1	H7-O1-B2-O3 0°; O1-B2-O3-H8 180°; O1-B2-C4-C5 1°	0.000
2	H7-O1-B2-O3 -179°; O1-B2-O3-H8 0°; O1-B2-C4-C5 3°	0.051
3	H7-O1-B2-O3 0°; O1-B2-O3-H8 0°; O1-B2-C4-C5 0°	0.103

### OB(O)/C=C\Cl

conformer	shape	ΔE (eV)
1	H7-O1-B2-O3 180°; O1-B2-O3-H8 0°; O1-B2-C4-C5 0°	0.000
2	H7-O1-B2-O3 180°; O1-B2-O3-H8 -180°; O1-B2-C4-C5 0°	0.127
3	H7-O1-B2-O3 0°; O1-B2-O3-H8 180°; O1-B2-C4-C5 -2°	0.173

### Br/C=C/CCc1ccccc1

conformer	shape	ΔE (eV)
1	C2-C3-C4-C5 -109°; C3-C4-C5-C6 67°; C4-C5-C6-C7 -93°	0.000
2	C2-C3-C4-C5 -118°; C3-C4-C5-C6 -63°; C4-C5-C6-C7 -77°	0.005
3	C2-C3-C4-C5 118°; C3-C4-C5-C6 179°; C4-C5-C6-C7 90°	0.012
4	C2-C3-C4-C5 0°; C3-C4-C5-C6 -180°; C4-C5-C6-C7 -88°	0.026
5	C2-C3-C4-C5 0°; C3-C4-C5-C6 -66°; C4-C5-C6-C7 -46°	0.064